Proton affinities of NCCC(=O)c1cccc(CO)c1 (computed, gas phase, 298.15 K, machine-learned potential, ±2 kJ/mol)

{"ion_formed": "[NH3+]CCC(=O)c1cccc(CO)c1", "atom": "N", "proton_affinity_kj_per_mol": 964.8}
{"ion_formed": "NCCC(=[OH+])c1cccc(CO)c1", "atom": "O", "proton_affinity_kj_per_mol": 883.2}